# Calculated electron affinities of radicals (isolated molecules, 298.15 K, machine-learned potential, ±1.9 kJ/mol)

radical: anion, electron affinity (kJ/mol)
CC#CC=CC=C[NH]: CC#CC=CC=C[NH-], 158.1
C=CC=C[O]: C=CC=C[O-], 183.9
[CH2]S(=O)(=O)C=CC=C: C=CC=CS([CH2-])(=O)=O, 231.6
[CH2]C(=O)C=CC=CC=O: [CH2-]C(=O)C=CC=CC=O, 250.9